Computed isomers of C14H19N3O2SSi (gas phase, 298.15 K, ±1.3 kJ/mol)

isomer                                          enthalpy above the lowest of these (kJ/mol)
C[Si](C)(C)[C@@H]1CC[C@H](Sc2cccnn2)c2cnoc2O1   0.0
C[Si](C)(C)[C@@H]1CC[C@@H](Sc2cccnn2)c2cnoc2O1  1.7